Conformers (calculated, isolated molecules, atoms numbered as in the SMILES, hydrogens last, from a machine-learned potential, ±0.1 kcal/mol):

CO[C@H]1C[C@H](C#N)[C@@H](S(=O)(=O)N[C@@H]2CCCNC2)N1

conformer: shape, ΔE (kcal/mol)
1: C1-O2-C3-C4 -174°; C5-C8-S9-O10 170°; C8-S9-N12-C13 100°; S9-N12-C13-C14 -154°; N12 on C13 equatorial, 0.00
2: C1-O2-C3-C4 176°; C5-C8-S9-O10 -81°; C8-S9-N12-C13 -142°; S9-N12-C13-C14 -146°; N12 on C13 equatorial; hydrogen bond N12-H···O2 2.08 Å, 0.66
3: C1-O2-C3-C4 175°; C5-C8-S9-O10 49°; C8-S9-N12-C13 -95°; S9-N12-C13-C14 -93°; N12 on C13 equatorial, 1.22
4: C1-O2-C3-C4 170°; C5-C8-S9-O10 -54°; C8-S9-N12-C13 98°; S9-N12-C13-C14 -150°; N12 on C13 equatorial, 5.25
5: C1-O2-C3-C4 170°; C5-C8-S9-O10 57°; C8-S9-N12-C13 107°; S9-N12-C13-C14 -160°; N12 on C13 equatorial, 5.39

N#C[C@H]1C(=O)OC[C@H]1c1ccc(Cl)cc1

1: C7-C8-C9-C10 32°, 0.00
2: C7-C8-C9-C10 -1°, 1.02

N#C[C@H]1C(=O)OC[C@@H]1c1ccc(Cl)cc1

1: C7-C8-C9-C10 -54°, 0.00
2: C7-C8-C9-C10 -120°, 0.76